Conformers (calculated, isolated molecules, atoms numbered as in the SMILES, hydrogens last, from a machine-learned potential, ±0.4 kJ/mol)

**CC(=O)[C@H]1CCC=C[C@H]1[S@](C)=O**

{"conformer": "1", "shape": "C1-C2-C4-C5 15°; C8-C9-S10-C11 -125°", "relative_energy_kj_per_mol": 0.00}
{"conformer": "2", "shape": "C1-C2-C4-C5 178°; C8-C9-S10-C11 -57°", "relative_energy_kj_per_mol": 0.39}
{"conformer": "3", "shape": "C1-C2-C4-C5 159°; C8-C9-S10-C11 62°", "relative_energy_kj_per_mol": 4.04}
{"conformer": "4", "shape": "C1-C2-C4-C5 94°; C8-C9-S10-C11 -83°", "relative_energy_kj_per_mol": 4.84}

**CC(=O)[C@H]1CCC=C[C@@H]1[S@@](C)=O**

{"conformer": "1", "shape": "C1-C2-C4-C5 99°; C8-C9-S10-C11 86°", "relative_energy_kj_per_mol": 0.00}
{"conformer": "2", "shape": "C1-C2-C4-C5 55°; C8-C9-S10-C11 68°", "relative_energy_kj_per_mol": 2.47}
{"conformer": "3", "shape": "C1-C2-C4-C5 162°; C8-C9-S10-C11 61°", "relative_energy_kj_per_mol": 5.06}
{"conformer": "4", "shape": "C1-C2-C4-C5 94°; C8-C9-S10-C11 -54°", "relative_energy_kj_per_mol": 8.25}
{"conformer": "5", "shape": "C1-C2-C4-C5 -89°; C8-C9-S10-C11 71°", "relative_energy_kj_per_mol": 12.75}

**CS/C=C/COC(C)=O**

{"conformer": "1", "shape": "C1-S2-C3-C4 -155°; C3-C4-C5-O6 -110°; C4-C5-O6-C7 82°; C5-O6-C7-C8 -176°", "relative_energy_kj_per_mol": 0.00}
{"conformer": "2", "shape": "C1-S2-C3-C4 -152°; C3-C4-C5-O6 -115°; C4-C5-O6-C7 -79°; C5-O6-C7-C8 179°", "relative_energy_kj_per_mol": 1.76}
{"conformer": "3", "shape": "C1-S2-C3-C4 150°; C3-C4-C5-O6 123°; C4-C5-O6-C7 176°; C5-O6-C7-C8 -179°", "relative_energy_kj_per_mol": 2.54}
{"conformer": "4", "shape": "C1-S2-C3-C4 180°; C3-C4-C5-O6 -121°; C4-C5-O6-C7 -178°; C5-O6-C7-C8 179°", "relative_energy_kj_per_mol": 3.67}
{"conformer": "5", "shape": "C1-S2-C3-C4 179°; C3-C4-C5-O6 0°; C4-C5-O6-C7 -180°; C5-O6-C7-C8 180°", "relative_energy_kj_per_mol": 5.43}

**COC[C@H](CO)CC(=O)OC**

{"conformer": "1", "shape": "C1-O2-C3-C4 176°; O2-C3-C4-C5 -59°; C3-C4-C5-O6 73°; C4-C5-O6-H20 -47°; C3-C4-C7-C8 68°; hydrogen bond O6-H···O2 1.96 Å", "relative_energy_kj_per_mol": 0.00}
{"conformer": "2", "shape": "C1-O2-C3-C4 180°; O2-C3-C4-C5 -58°; C3-C4-C5-O6 -169°; C4-C5-O6-H20 -50°; C3-C4-C7-C8 -159°; hydrogen bond O6-H···O9 2.26 Å", "relative_energy_kj_per_mol": 0.47}
{"conformer": "3", "shape": "C1-O2-C3-C4 179°; O2-C3-C4-C5 -56°; C3-C4-C5-O6 74°; C4-C5-O6-H20 -49°; C3-C4-C7-C8 -173°; hydrogen bond O6-H···O2 1.98 Å", "relative_energy_kj_per_mol": 0.53}
{"conformer": "4", "shape": "C1-O2-C3-C4 -175°; O2-C3-C4-C5 -42°; C3-C4-C5-O6 -51°; C4-C5-O6-H20 77°; C3-C4-C7-C8 -64°", "relative_energy_kj_per_mol": 1.08}
{"conformer": "5", "shape": "C1-O2-C3-C4 177°; O2-C3-C4-C5 -60°; C3-C4-C5-O6 75°; C4-C5-O6-H20 -50°; C3-C4-C7-C8 67°; hydrogen bond O6-H···O2 2.00 Å", "relative_energy_kj_per_mol": 1.32}